Calculated bond lengths and angles (gas phase, atoms numbered as in the SMILES, hydrogens last):

**N#CC[C@](N)(O)[C@@H]1CO1**

bond: length (Å)
N1#C2: 1.156
C2-C3: 1.461
C3-C4: 1.538
C4-N5: 1.429
C4-O6: 1.415
C4-C7: 1.516
C7-C8: 1.458
C8-O9: 1.439
O9-C7: 1.427
C3-H10: 1.090
C3-H11: 1.089
N5-H12: 1.013
N5-H13: 1.011
O6-H14: 0.965
C7-H15: 1.083
C8-H16: 1.081
C8-H17: 1.081

angle: value (degrees)
N1-C2-C3: 177.7
C2-C3-C4: 111.3
C3-C4-N5: 109.4
C3-C4-O6: 109.8
C3-C4-C7: 108.1
N5-C4-O6: 111.1
N5-C4-C7: 108.5
O6-C4-C7: 109.9
C4-C7-C8: 120.9
C4-C7-O9: 114.3
C8-C7-O9: 59.8
C7-C8-O9: 59.0
C8-O9-C7: 61.2

**N#CC[C@](N)(O)CCCO**

bond: length (Å)
N1#C2: 1.156
C2-C3: 1.460
C3-C4: 1.538
C4-N5: 1.465
C4-O6: 1.402
C4-C7: 1.538
C7-C8: 1.529
C8-C9: 1.520
C9-O10: 1.423
C3-H11: 1.089
C3-H12: 1.090
N5-H13: 1.013
N5-H14: 1.013
O6-H15: 0.971
C7-H16: 1.093
C7-H17: 1.091
C8-H18: 1.092
C8-H19: 1.092
C9-H20: 1.094
C9-H21: 1.089
O10-H22: 0.972

angle: value (degrees)
N1-C2-C3: 177.0
C2-C3-C4: 111.4
C3-C4-N5: 112.0
C3-C4-O6: 103.5
C3-C4-C7: 110.5
N5-C4-O6: 108.5
N5-C4-C7: 109.3
O6-C4-C7: 112.9
C4-C7-C8: 116.0
C7-C8-C9: 116.4
C8-C9-O10: 112.6

**N#CC[C@](N)(O)CCO**

bond: length (Å)
N1#C2: 1.156
C2-C3: 1.461
C3-C4: 1.540
C4-N5: 1.436
C4-O6: 1.422
C4-C7: 1.530
C7-C8: 1.513
C8-O9: 1.430
C3-H10: 1.089
C3-H11: 1.089
N5-H12: 1.012
N5-H13: 1.013
O6-H14: 0.965
C7-H15: 1.090
C7-H16: 1.091
C8-H17: 1.092
C8-H18: 1.091
O9-H19: 0.958

angle: value (degrees)
N1-C2-C3: 177.5
C2-C3-C4: 113.3
C3-C4-N5: 108.0
C3-C4-O6: 107.2
C3-C4-C7: 112.6
N5-C4-O6: 109.5
N5-C4-C7: 108.4
O6-C4-C7: 111.0
C4-C7-C8: 115.1
C7-C8-O9: 108.7